Calculated bond strengths (gas phase, 298.15 K, some bonds left out, machine-learned potential, ±2 kJ/mol)

**CC(C)n1nnnc1S**

| bond | radicals formed | bond dissociation enthalpy (kJ/mol) |
| --- | --- | --- |
| C-H | [CH2]C(C)n1nnnc1S + [H] (hydrogen atom) | 430 |
| C-H | C[C](C)n1nnnc1S + [H] (hydrogen atom) | 401 |
| C-S | CC(C)n1[c]nnn1 + [SH] (sulfanyl radical) | 400 |
| C-N | C[CH]C (isopropyl radical) + SC1=NN=N[N]1 | 375 |
| C-C | [CH3] (methyl radical) + C[CH]n1nnnc1S | 356 |
| S-H | CC(C)n1nnnc1[S] + [H] (hydrogen atom) | 345 |

**CC(C=NO)OC1CC1**

| bond | radicals formed | bond dissociation enthalpy (kJ/mol) |
| --- | --- | --- |
| C-H | CC(C=NO)OC1[CH]C1 + [H] (hydrogen atom) | 456 |
| C-H | CC([C]=NO)OC1CC1 + [H] (hydrogen atom) | 441 |
| C-H | CC(C=NO)O[C]1CC1 + [H] (hydrogen atom) | 433 |
| C-H | [CH2]C(C=NO)OC1CC1 + [H] (hydrogen atom) | 431 |
| C-O | CC([O])C=NO + [CH]1CC1 | 403 |
| C-C | C[CH]OC1CC1 + [CH]=NO | 389 |
| O-H | CC(C=N[O])OC1CC1 + [H] (hydrogen atom) | 352 |
| C-H | C[C](C=NO)OC1CC1 + [H] (hydrogen atom) | 336 |
| C-C | [CH3] (methyl radical) + ON=C[CH]OC1CC1 | 310 |
| N-O | CC(C=[N])OC1CC1 + [OH] (hydroxyl radical) | 257 |
| C-O | C[CH]C=NO + [O]C1CC1 | 248 |

**CC(CF)c1nnns1**

| bond | radicals formed | bond dissociation enthalpy (kJ/mol) |
| --- | --- | --- |
| C-F | [CH2]C(C)c1nnns1 + [F] (fluorine atom) | 473 |
| C-C | C[CH]CF + [c]1nnns1 | 451 |
| C-H | [CH2]C(CF)c1nnns1 + [H] (hydrogen atom) | 431 |
| C-H | CC([CH]F)c1nnns1 + [H] (hydrogen atom) | 422 |
| C-C | [CH3] (methyl radical) + FC[CH]c1nnns1 | 338 |
| C-C | C[CH]c1nnns1 + [CH2]F | 333 |

**CC(CN)c1nncs1**

| bond | radicals formed | bond dissociation enthalpy (kJ/mol) |
| --- | --- | --- |
| C-H | CC(CN)c1nn[c]s1 + [H] (hydrogen atom) | 472 |
| C-C | C[CH]CN + [c]1nncs1 | 448 |
| C-H | [CH2]C(CN)c1nncs1 + [H] (hydrogen atom) | 428 |
| N-H | CC(C[NH])c1nncs1 + [H] (hydrogen atom) | 418 |
| C-H | CC([CH]N)c1nncs1 + [H] (hydrogen atom) | 385 |
| C-N | [CH2]C(C)c1nncs1 + [NH2] (amino radical) | 364 |
| C-H | C[C](CN)c1nncs1 + [H] (hydrogen atom) | 363 |
| C-C | [CH3] (methyl radical) + NC[CH]c1nncs1 | 330 |
| C-C | C[CH]c1nncs1 + [CH2]N | 297 |

**CC(CO)c1cnno1**

| bond | radicals formed | bond dissociation enthalpy (kJ/mol) |
| --- | --- | --- |
| C-H | CC(CO)c1[c]nno1 + [H] (hydrogen atom) | 511 |
| O-H | CC(C[O])c1cnno1 + [H] (hydrogen atom) | 442 |
| C-H | [CH2]C(CO)c1cnno1 + [H] (hydrogen atom) | 429 |
| C-H | CC([CH]O)c1cnno1 + [H] (hydrogen atom) | 401 |
| C-O | [CH2]C(C)c1cnno1 + [OH] (hydroxyl radical) | 400 |
| C-H | C[C](CO)c1cnno1 + [H] (hydrogen atom) | 364 |
| C-C | [CH3] (methyl radical) + OC[CH]c1cnno1 | 331 |
| C-C | C[CH]c1cnno1 + [CH2]O | 308 |

**CC(CO)n1cccn1**

| bond | radicals formed | bond dissociation enthalpy (kJ/mol) |
| --- | --- | --- |
| C-H | CC(CO)n1c[c]cn1 + [H] (hydrogen atom) | 505 |
| C-H | CC(CO)n1[c]ccn1 + [H] (hydrogen atom) | 501 |
| C-H | CC(CO)n1cc[c]n1 + [H] (hydrogen atom) | 493 |
| O-H | CC(C[O])n1cccn1 + [H] (hydrogen atom) | 450 |
| C-H | [CH2]C(CO)n1cccn1 + [H] (hydrogen atom) | 430 |
| C-N | C[CH]CO + C1=C[N]N=C1 | 415 |
| C-O | [CH2]C(C)n1cccn1 + [OH] (hydroxyl radical) | 409 |
| C-H | CC([CH]O)n1cccn1 + [H] (hydrogen atom) | 396 |
| C-H | C[C](CO)n1cccn1 + [H] (hydrogen atom) | 389 |
| C-C | [CH3] (methyl radical) + OC[CH]n1cccn1 | 355 |
| C-C | C[CH]n1cccn1 + [CH2]O | 346 |

**CC(F)(F)C1CCCC1**

| bond | radicals formed | bond dissociation enthalpy (kJ/mol) |
| --- | --- | --- |
| C-F | C[C](F)C1CCCC1 + [F] (fluorine atom) | 512 |
| C-H | [CH2]C(F)(F)C1CCCC1 + [H] (hydrogen atom) | 439 |
| C-H | CC(F)(F)C1[CH]CCC1 + [H] (hydrogen atom) | 404 |
| C-H | CC(F)(F)[C]1CCCC1 + [H] (hydrogen atom) | 402 |
| C-H | CC(F)(F)C1C[CH]CC1 + [H] (hydrogen atom) | 402 |
| C-C | [CH3] (methyl radical) + F[C](F)C1CCCC1 | 402 |
| C-C | C[C](F)F + [CH]1CCCC1 | 382 |

**CC(F)(F)c1cscn1**

| bond | radicals formed | bond dissociation enthalpy (kJ/mol) |
| --- | --- | --- |
| C-H | CC(F)(F)c1[c]scn1 + [H] (hydrogen atom) | 502 |
| C-H | CC(F)(F)c1cs[c]n1 + [H] (hydrogen atom) | 470 |
| C-F | C[C](F)c1cscn1 + [F] (fluorine atom) | 452 |
| C-C | C[C](F)F + [c]1cscn1 | 446 |
| C-H | [CH2]C(F)(F)c1cscn1 + [H] (hydrogen atom) | 439 |
| C-C | [CH3] (methyl radical) + F[C](F)c1cscn1 | 383 |